## Bond dissociation enthalpies (calculated, isolated molecules, 298.15 K, from a machine-learned potential, ±0.5 kcal/mol)

### CSCC=CBr

bond,radicals formed,bond dissociation enthalpy (kcal/mol)
C-S,C[S] + [CH2]C=CBr,58.5
C-S,[CH3] + [S]CC=CBr,75.4
C-Br,[CH]=CCSC + [Br],81.2
C-H,CS[CH]C=CBr + [H],81.3
C-C,[CH2]SC + [CH]=CBr,93.9
C-H,[CH2]SCC=CBr + [H],95.1
C-H,CSC[C]=CBr + [H],107.6
C-H,CSCC=[C]Br + [H],108.8

### CSCC=CC(=O)O

bond,radicals formed,bond dissociation enthalpy (kcal/mol)
C-S,C[S] + [CH2]C=CC(=O)O,57.1
C-S,[CH3] + O=C(O)C=CC[S],75.2
C-H,CS[CH]C=CC(=O)O + [H],79.1
C-H,[CH2]SCC=CC(=O)O + [H],94.4
C-C,[CH2]SC + [CH]=CC(=O)O,95.9
C-C,[CH]=CCSC + O=[C]O,105.3
C-O,CSCC=C[C]=O + [OH],108.6
C-H,CSC[C]=CC(=O)O + [H],109.3
O-H,CSCC=CC([O])=O + [H],109.7
C-H,CSCC=[C]C(=O)O + [H],112.2

### CSCC=CC(F)(F)F

bond,radicals formed,bond dissociation enthalpy (kcal/mol)
C-S,C[S] + [CH2]C=CC(F)(F)F,59.6
C-S,[CH3] + FC(F)(F)C=CC[S],75.3
C-H,CS[CH]C=CC(F)(F)F + [H],81.3
C-H,[CH2]SCC=CC(F)(F)F + [H],94.5
C-C,[CH2]SC + [CH]=CC(F)(F)F,96.2
C-C,[CH]=CCSC + F[C](F)F,109.9
C-H,CSC[C]=CC(F)(F)F + [H],111.2
C-H,CSCC=[C]C(F)(F)F + [H],113.9
C-F,CSCC=C[C](F)F + [F],116.3